# Isomers (calculated, gas phase, 298.15 K)

## C10H13NO4 (±1 kJ/mol)

isomer: relative enthalpy (kJ/mol)
NC(=O)C[C@@H](O)[C@@H](O)Oc1ccccc1: 0.0
NC(=O)C[C@@H](O)[C@H](O)Oc1ccccc1: 4.3

## C16H15N (±3 kJ/mol)

CCc1c[nH]c2cc(-c3ccccc3)ccc12: 0.0
N#Cc1ccc(CCCc2ccccc2)cc1: 41.7
C#CCc1cccc(Cc2ccc(N)cc2)c1: 186.9
CCc1cccc(Cc2ccc(C#N)cc2)c1: 36.9
Cc1ccc([C@@H]2C=C2c2ccc(N)cc2)cc1: 221.1
CC(C)c1cc(C#N)cc(-c2ccccc2)c1: 24.1

## C11H14N2 (±2 kJ/mol)

C#Cc1ccc(CN)cc1N(C)C: 240.0
CC[C@@](N)(C#N)c1ccc(C)cc1: 30.2
c1cnc2c(c1)[C@@H]1CCN[C@@H]1CC2: 24.4
c1ncc2c(n1)CC[C@@H]1CCC[C@H]21: 0.5
C=CCN(C)/C=C/c1ccncc1: 176.4
CC(C)c1ccc2c(N)c[nH]c2c1: 5.7
c1ncc2c(n1)C[C@@H]1CCC[C@@H]1C2: 0.0
CC(C)(C)c1cc(N)cc(C#N)c1: 7.0